# Calculated enthalpies of isomers of C10H7BrN2O2 (isolated molecules, 298.15 K, machine-learned potential, ±0.2 kcal/mol)

isomer	enthalpy above the lowest of these (kcal/mol)
N#Cc1ccc(CC(=O)O/N=C/Br)cc1	2.5
N#Cc1ccc(CC(=O)O/N=C\Br)cc1	0.0